# Calculated vibrations (gas phase, harmonic)

## COC(=O)n1cc(C#N)cn1, C6H5N3O2

Harmonic vibrations (cm^-1): 55, 101, 110, 144, 163, 203, 228, 328, 372, 492, 511, 563, 608, 616, 668, 782, 832, 863, 898, 961, 1020, 1024, 1141, 1189, 1211, 1224, 1289, 1322, 1378, 1447, 1451, 1492, 1500, 1508, 1607, 1821, 2293, 3075, 3163, 3197, 3265, 3293
Zero-point energy: 296 kJ/mol
Entropy at 298.15 K (vibrations below 60 cm^-1 counted as 60): 410.3 J/(mol K)
Rotational constants (GHz): 4.116, 0.567, 0.500

## COC(=O)n1cc(C(=O)N(C(C)=O)c2nnon2)nn1, C8H7N7O5

Harmonic vibrations (cm^-1): 28, 32, 52, 59, 75, 89, 105, 110, 127, 143, 168, 182, 200, 223, 244, 268, 330, 377, 379, 403, 453, 472, 518, 559, 596, 607, 628, 645, 662, 697, 750, 768, 784, 830, 868, 880, 930, 960, 986, 1016, 1028, 1044, 1056, 1067, 1112, 1133, 1189, 1207, 1232, 1250, 1260, 1301, 1320, 1351, 1386, 1413, 1466, 1469, 1485, 1495, 1500, 1500, 1506, 1596, 1607, 1764, 1800, 1834, 3074, 3077, 3157, 3166, 3178, 3202, 3307
Zero-point energy: 471 kJ/mol
Entropy at 298.15 K (vibrations below 60 cm^-1 counted as 60): 580.2 J/(mol K)
Rotational constants (GHz): 0.695, 0.195, 0.161